Geometry and vibrations, calculated (isolated molecules, Å, at the energy minimum):

BrC1=CCC[C@H]1c1cccs1, C9H9BrS

20
BrC1=CCC[C@H]1c1cccs1 C9H9BrS
H -3.059 2.303 -1.829
C -2.350 1.838 -1.162
H 2.882 -0.273 1.944
Br 2.742 1.609 -0.528
S -1.082 1.163 0.949
H 0.425 -1.406 2.276
C 1.118 -1.661 1.471
C 0.405 -1.781 0.109
C -1.306 0.968 -1.585
H 0.880 -2.569 -0.475
C -0.535 0.515 -0.551
H 1.609 -2.592 1.754
H -0.652 -2.017 0.201
C 1.834 0.100 0.117
H 0.851 -0.583 -1.676
H -1.124 0.690 -2.612
H -3.015 2.639 0.775
C -2.350 2.029 0.188
C 2.099 -0.542 1.252
C 0.628 -0.430 -0.619

Frequencies (harmonic, cm-1): 25, 52, 87, 163, 195, 216, 293, 326, 383, 452, 539, 590, 636, 654, 707, 717, 765, 815, 836, 848, 859, 874, 913, 926, 969, 1034, 1036, 1061, 1076, 1099, 1151, 1210, 1234, 1241, 1255, 1291, 1322, 1334, 1349, 1403, 1483, 1488, 1505, 1579, 1665, 3037, 3060, 3071, 3087, 3125, 3207, 3218, 3224, 3255
Zero-point energy: 97.1 kcal/mol
Entropy at 298.15 K (vibrations below 60 cm^-1 counted as 60): 427.8 J/(mol K)
Rotational constants (GHz): 1.001, 0.548, 0.426

ONc1ccc(NO)nc1, C5H7N3O2

17
ONc1ccc(NO)nc1 C5H7N3O2
C 1.253 0.060 -0.458
N -2.769 0.587 0.282
H -2.985 1.564 0.134
O 3.117 -1.329 -0.704
H 0.887 1.700 -1.801
C 0.462 1.028 -1.064
C 0.658 -0.775 0.483
N 2.640 0.017 -0.736
H -1.185 -1.239 1.492
N -0.827 1.213 -0.776
H 1.239 -1.545 0.965
H 2.806 0.331 -1.685
C -0.685 -0.613 0.771
C -1.384 0.399 0.114
O -3.182 0.259 1.602
H 3.839 -1.281 -0.074
H -3.885 -0.377 1.454

Frequencies (harmonic, cm-1): 46, 83, 142, 176, 292, 307, 354, 381, 396, 416, 490, 560, 583, 650, 719, 758, 826, 847, 902, 921, 932, 975, 1026, 1042, 1064, 1143, 1257, 1293, 1308, 1326, 1385, 1399, 1412, 1456, 1508, 1534, 1644, 1657, 3154, 3219, 3236, 3510, 3528, 3830, 3831
Zero-point energy: 82.2 kcal/mol
Entropy at 298.15 K (vibrations below 60 cm^-1 counted as 60): 395.9 J/(mol K)
Rotational constants (GHz): 4.141, 0.704, 0.612

O=C(/C=C/B(O)O)OCO, C4H7BO5

17
O=C(/C=C/B(O)O)OCO C4H7BO5
O 1.115 -3.839 0.761
O -1.426 0.831 0.821
H -2.683 2.288 -0.240
C 0.468 -0.236 -0.181
C -0.468 0.882 0.081
O -2.262 2.924 -0.827
H -0.556 -1.515 1.073
H -0.530 3.927 -0.900
H 2.871 -3.231 -0.744
O -0.129 1.981 -0.607
H 0.353 -3.886 1.338
B 1.276 -2.622 0.167
C 0.300 -1.425 0.409
H 1.287 -0.044 -0.860
H -0.965 3.294 0.725
O 2.331 -2.441 -0.669
C -0.982 3.112 -0.349

Frequencies (harmonic, cm-1): 34, 61, 86, 119, 157, 175, 229, 289, 335, 456, 493, 521, 538, 551, 589, 627, 738, 755, 837, 896, 930, 1002, 1016, 1029, 1033, 1077, 1136, 1198, 1272, 1312, 1341, 1381, 1421, 1444, 1462, 1521, 1688, 1761, 3074, 3140, 3179, 3204, 3799, 3861, 3893
Zero-point energy: 79.6 kcal/mol
Entropy at 298.15 K (vibrations below 60 cm^-1 counted as 60): 427.1 J/(mol K)
Rotational constants (GHz): 4.356, 0.479, 0.443

O=C(/C=C\B(O)O)OCO, C4H7BO5

17
O=C(/C=C\B(O)O)OCO C4H7BO5
H 1.538 -2.210 1.348
C -0.179 -0.715 -0.086
H -0.488 -3.863 0.384
H -0.631 -2.562 1.615
B 0.082 2.551 -0.236
O 1.247 -3.015 0.908
H 0.587 1.339 1.170
O 0.009 3.838 -0.682
C -0.474 1.488 -1.265
H -0.837 1.926 -2.190
O 0.596 2.292 0.982
C -0.112 -2.906 0.722
O -0.447 -1.995 -0.348
H 0.359 4.450 -0.031
O 0.334 -0.367 0.966
C -0.582 0.149 -1.212
H -1.001 -0.400 -2.044

Frequencies (harmonic, cm-1): 35, 80, 109, 131, 197, 242, 283, 308, 352, 447, 517, 528, 557, 625, 653, 719, 749, 803, 833, 863, 929, 986, 1042, 1042, 1075, 1139, 1156, 1220, 1253, 1311, 1355, 1420, 1445, 1464, 1474, 1522, 1673, 1732, 3080, 3142, 3183, 3189, 3608, 3808, 3853
Zero-point energy: 80.2 kcal/mol
Entropy at 298.15 K (vibrations below 60 cm^-1 counted as 60): 412.4 J/(mol K)
Rotational constants (GHz): 3.629, 0.615, 0.542

CC(=O)NC1(C(F)(F)F)CCCCC1, C9H14F3NO

28
CC(=O)NC1(C(F)(F)F)CCCCC1 C9H14F3NO
C -0.839 1.509 1.606
H 1.019 1.467 -0.582
C -1.222 -0.750 0.590
C 0.680 -2.383 0.406
C 1.064 -0.085 1.362
H 1.772 0.742 1.450
H -2.150 -0.405 0.145
C 0.023 1.924 -2.798
H -1.431 -1.097 1.604
H 1.119 -3.177 -0.200
F -1.129 1.048 2.830
H -1.345 -2.705 -0.276
C -0.622 -1.892 -0.219
H -0.444 -1.558 -1.243
N 0.116 1.028 -0.556
H 2.573 -1.583 1.080
H 1.982 -0.886 -0.416
H 0.911 2.472 -2.492
H 0.311 1.174 -3.534
H -0.682 2.603 -3.268
C -0.677 1.225 -1.654
O -1.825 0.841 -1.749
H 0.465 -2.814 1.388
C 1.673 -1.239 0.570
F 0.019 2.530 1.767
C -0.236 0.417 0.718
H 0.834 -0.417 2.375
F -1.958 2.014 1.092

Frequencies (harmonic, cm-1): 21, 59, 67, 69, 117, 161, 174, 249, 259, 292, 311, 328, 354, 390, 420, 463, 479, 491, 507, 574, 579, 626, 631, 714, 775, 799, 853, 865, 916, 939, 950, 964, 1002, 1046, 1056, 1059, 1086, 1094, 1117, 1180, 1188, 1198, 1228, 1253, 1282, 1292, 1320, 1332, 1344, 1366, 1379, 1391, 1401, 1405, 1409, 1477, 1484, 1492, 1492, 1498, 1500, 1511, 1554, 1768, 3022, 3037, 3043, 3046, 3055, 3056, 3082, 3085, 3095, 3099, 3133, 3158, 3161, 3634
Zero-point energy: 144.8 kcal/mol
Entropy at 298.15 K (vibrations below 60 cm^-1 counted as 60): 487.5 J/(mol K)
Rotational constants (GHz): 0.742, 0.720, 0.496

N[C@H]1CNc2c(ccc3nocc23)[C@@H]1O, C10H11N3O2

26
N[C@H]1CNc2c(ccc3nocc23)[C@@H]1O C10H11N3O2
C -0.531 1.549 1.323
H 0.146 -0.222 2.296
C -0.727 -2.066 0.136
N 0.753 1.263 -0.709
C -0.606 0.045 1.537
H 1.563 1.468 -1.272
H -0.867 3.185 2.519
H 1.612 1.567 1.212
C -0.484 -2.828 -0.964
H -0.805 -3.855 -1.039
O 1.190 -1.703 -3.889
H 1.692 0.259 -3.592
N 0.548 -2.729 -3.201
H 0.125 2.077 3.188
H 0.835 2.975 0.468
C 0.214 -2.200 -2.037
H -2.093 0.306 2.707
C 0.627 -0.836 -1.936
N -0.705 2.192 2.618
H -1.375 1.831 0.689
C 1.227 -0.598 -3.138
C 0.761 1.896 0.599
H -1.269 -2.485 0.972
C -0.309 -0.696 0.261
O -1.887 -0.325 2.009
C 0.366 -0.071 -0.755

Frequencies (harmonic, cm-1): 69, 76, 166, 200, 210, 258, 275, 280, 297, 333, 390, 400, 453, 489, 496, 515, 521, 558, 595, 608, 641, 668, 737, 775, 808, 812, 837, 862, 905, 909, 928, 974, 985, 1028, 1044, 1117, 1133, 1153, 1160, 1165, 1190, 1202, 1235, 1248, 1288, 1297, 1324, 1362, 1376, 1379, 1399, 1418, 1439, 1456, 1495, 1512, 1526, 1577, 1616, 1657, 1697, 2934, 2967, 3065, 3087, 3201, 3226, 3269, 3499, 3592, 3592, 3775
Zero-point energy: 131.1 kcal/mol
Entropy at 298.15 K (vibrations below 60 cm^-1 counted as 60): 444.1 J/(mol K)
Rotational constants (GHz): 1.414, 0.414, 0.327